**Computed reaction thermochemistry (isolated molecules, 298.15 K, ±0.7 kcal/mol)**

reaction	reaction enthalpy (kcal/mol)
CC(=O)OCOC(=O)C(O)C=O = CC(=O)OCOC(=O)C(=O)C=O + hydrogen ([H][H])	29.8
CC(=O)OCOC(=O)C(O)CN + water (O) = CC(=O)OCO + NCC(O)C(=O)O	-3.0
CC(=O)OCOC(=O)C(O)CO + methane (C) = CC(=O)OCOC=O + CC(O)CO	9.3
CC(=O)OCOC(=O)C(O)Cc1ccccc1 + nitric acid (O[N+](=O)[O-]) = CC(=O)OCOC(=O)C(O)Cc1cccc([N+](=O)[O-])c1 + water (O)	-32.7